## Computed conformers (isolated molecules, atoms numbered as in the SMILES, hydrogens last, machine-learned potential, ±0.1 kcal/mol)

### CN[C@H]1C[C@@H](F)c2ccccc21

conformer: shape; energy above the lowest (kcal/mol)
- 1: C1-N2-C3-C4 -177°; 0.00
- 2: C1-N2-C3-C4 62°; 0.03
- 3: C1-N2-C3-C4 -53°; 0.79
- 4: C1-N2-C3-C4 -54°; 1.01
- 5: C1-N2-C3-C4 71°; 1.43

### C=Cc1csc(C(C)(C)C)n1

conformer: shape | energy above the lowest (kcal/mol)
- 1: C1-C2-C3-C4 180°; S5-C6-C7-C8 -179° | 0.00
- 2: C1-C2-C3-C4 1°; S5-C6-C7-C8 179° | 1.57

### C=CSc1cc(CSc2cc([N+](=O)[O-])cs2)c(C(=O)F)cc1Br

- 1: C1-C2-S3-C4 0°; C2-S3-C4-C5 107°; C5-C6-C7-S8 -99°; C6-C7-S8-C9 62°; C7-S8-C9-C10 -106° | 0.00
- 2: C1-C2-S3-C4 -147°; C2-S3-C4-C5 109°; C5-C6-C7-S8 -100°; C6-C7-S8-C9 59°; C7-S8-C9-C10 -93° | 0.25
- 3: C1-C2-S3-C4 151°; C2-S3-C4-C5 -114°; C5-C6-C7-S8 -96°; C6-C7-S8-C9 59°; C7-S8-C9-C10 -92° | 2.95
- 4: C1-C2-S3-C4 -160°; C2-S3-C4-C5 -125°; C5-C6-C7-S8 -83°; C6-C7-S8-C9 -68°; C7-S8-C9-C10 84° | 3.18

### CP(C)[C@H]1CCO[C@H](Oc2cnon2)C1

- 1: C1-P2-C4-C5 76°; O7-C8-O9-C10 161°; C8-O9-C10-C11 -175°; P2 on C4 axial; O9 on C8 equatorial | 0.00
- 2: C1-P2-C4-C5 76°; O7-C8-O9-C10 158°; C8-O9-C10-C11 -175° | 1.01
- 3: C1-P2-C4-C5 68°; O7-C8-O9-C10 -64°; C8-O9-C10-C11 63°; P2 on C4 axial; O9 on C8 equatorial | 2.08
- 4: C1-P2-C4-C5 161°; O7-C8-O9-C10 76°; C8-O9-C10-C11 -173°; P2 on C4 axial; O9 on C8 equatorial | 2.26
- 5: C1-P2-C4-C5 -44°; O7-C8-O9-C10 72°; C8-O9-C10-C11 -174° | 2.49

### C=C(C)BCc1ccc(N)cc1

- 1: C1-C2-B4-C5 -179°; C2-B4-C5-C6 94°; B4-C5-C6-C7 -101°; C8-C9-N10-H23 156° | 0.00
- 2: C1-C2-B4-C5 -177°; C2-B4-C5-C6 -94°; B4-C5-C6-C7 -75°; C8-C9-N10-H23 -27° | 0.02
- 3: C1-C2-B4-C5 -33°; C2-B4-C5-C6 -94°; B4-C5-C6-C7 -92°; C8-C9-N10-H23 -27° | 0.81
- 4: C1-C2-B4-C5 174°; C2-B4-C5-C6 -21°; B4-C5-C6-C7 107°; C8-C9-N10-H23 27° | 1.24
- 5: C1-C2-B4-C5 180°; C2-B4-C5-C6 -180°; B4-C5-C6-C7 -88°; C8-C9-N10-H23 154° | 1.35

### O=C(Cc1nc(CSc2cn[nH]n2)ccc1S)c1nccnn1

- 1: O1-C2-C3-C4 -124°; C2-C3-C4-N5 12°; N5-C6-C7-S8 -74°; C6-C7-S8-C9 -57°; C7-S8-C9-C10 109° | 0.00
- 2: O1-C2-C3-C4 -119°; C2-C3-C4-N5 15°; N5-C6-C7-S8 -139°; C6-C7-S8-C9 62°; C7-S8-C9-C10 17° | 2.24
- 3: O1-C2-C3-C4 -120°; C2-C3-C4-N5 17°; N5-C6-C7-S8 -139°; C6-C7-S8-C9 60°; C7-S8-C9-C10 22° | 2.26
- 4: O1-C2-C3-C4 122°; C2-C3-C4-N5 -18°; N5-C6-C7-S8 56°; C6-C7-S8-C9 -94°; C7-S8-C9-C10 16° | 2.36
- 5: O1-C2-C3-C4 -6°; C2-C3-C4-N5 -110°; N5-C6-C7-S8 81°; C6-C7-S8-C9 66°; C7-S8-C9-C10 -133° | 4.56